Geometry (computed, isolated molecules, Å, at the energy minimum):

**Cc1cnc(/N=C/[C@@H]2CC[C@H]3NCCC[C@H]23)cc1C(F)F, C16H21F2N3**

42
C16H21F2N3
C -2.26 -0.27 5.20
C -1.62 0.15 3.90
C -0.76 -0.71 3.23
N -0.16 -0.43 2.07
C -0.40 0.76 1.52
N 0.19 1.10 0.28
C 1.31 0.56 0.01
C 2.00 0.75 -1.31
C 1.43 1.91 -2.17
C 0.65 1.26 -3.33
C 0.47 -0.18 -2.89
N 0.11 -1.13 -3.93
C 0.11 -2.49 -3.39
C 1.39 -2.89 -2.67
C 1.75 -1.88 -1.57
C 1.79 -0.50 -2.19
C -1.26 1.70 2.10
C -1.86 1.39 3.30
C -2.79 2.37 3.96
F -2.25 2.81 5.13
F -3.00 3.45 3.18
H -1.96 -1.28 5.45
H -3.35 -0.24 5.14
H -1.96 0.39 6.01
H -0.56 -1.69 3.64
H 1.80 -0.10 0.73
H 3.06 0.89 -1.10
H 0.77 2.53 -1.56
H 2.24 2.54 -2.54
H 1.24 1.27 -4.25
H -0.30 1.76 -3.54
H -0.32 -0.22 -2.13
H 0.78 -1.07 -4.68
H -0.73 -2.56 -2.69
H -0.10 -3.18 -4.21
H 1.28 -3.89 -2.25
H 2.21 -2.93 -3.40
H 2.70 -2.14 -1.10
H 0.99 -1.91 -0.79
H 2.57 -0.48 -2.97
H -1.44 2.63 1.59
H -3.76 1.94 4.20

Rotational constants (GHz): 0.643, 0.131, 0.120

**Cc1cnc(NC(=O)[C@@]2(C(=O)O)C[C@H]2[N+](=O)[O-])o1, C9H9N3O6**

27
C9H9N3O6
C 1.89 -0.73 -3.97
C 1.19 -0.60 -2.68
C -0.03 -0.90 -2.21
N -0.13 -0.53 -0.86
C 1.03 -0.03 -0.61
N 1.52 0.51 0.56
C 0.87 0.70 1.76
O 1.43 1.26 2.67
C -0.52 0.14 1.90
C -0.54 -1.35 1.94
O 0.44 -2.04 1.95
O -1.79 -1.84 2.02
C -1.48 0.91 2.76
C -1.73 0.81 1.29
N -1.52 1.99 0.46
O -2.32 2.16 -0.45
O -0.58 2.73 0.72
O 1.90 -0.02 -1.63
H 2.78 -1.35 -3.88
H 1.22 -1.19 -4.69
H 2.20 0.25 -4.35
H -0.85 -1.35 -2.73
H 2.46 0.87 0.53
H -1.71 -2.80 2.06
H -2.14 0.37 3.41
H -1.08 1.85 3.12
H -2.51 0.19 0.90

Rotational constants (GHz): 0.617, 0.354, 0.318

**Cc1cnc(NC(=O)[C@@]23CNCC[C@@H]2CCCO3)o1, C13H19N3O3**

38
C13H19N3O3
C -1.97 5.42 -0.44
C -1.51 4.39 0.52
C -1.23 4.35 1.84
N -0.81 3.07 2.19
C -0.86 2.42 1.07
N -0.55 1.09 0.93
C -0.45 0.36 -0.24
O -0.71 0.79 -1.34
C -0.06 -1.10 0.03
C -1.37 -1.83 0.38
N -1.25 -3.26 0.50
C -0.69 -3.84 -0.71
C 0.67 -3.25 -1.07
C 0.60 -1.72 -1.20
C 1.99 -1.11 -1.40
C 2.82 -1.22 -0.13
C 2.06 -0.62 1.03
O 0.76 -1.20 1.19
O -1.27 3.13 0.01
H -2.91 5.13 -0.90
H -1.24 5.57 -1.23
H -2.11 6.36 0.09
H -1.29 5.14 2.56
H -0.26 0.63 1.77
H -2.09 -1.61 -0.41
H -1.76 -1.42 1.32
H -0.64 -3.48 1.29
H -0.61 -4.92 -0.58
H -1.40 -3.66 -1.52
H 1.38 -3.53 -0.30
H 1.03 -3.66 -2.02
H -0.03 -1.46 -2.05
H 2.49 -1.61 -2.23
H 1.88 -0.06 -1.68
H 3.07 -2.26 0.09
H 3.77 -0.69 -0.24
H 2.57 -0.80 1.98
H 1.97 0.46 0.89

Rotational constants (GHz): 0.837, 0.208, 0.200